**Computed proton affinities (gas phase, 298.15 K, ±0.6 kcal/mol)**

CC(=O)ON1CCOC([N+](=O)[O-])C1:

ion formed	atom	proton affinity (kcal/mol)
CC(=O)O[NH+]1CCOC([N+](=O)[O-])C1	N	212.7
CC(=[OH+])ON1CCOC([N+](=O)[O-])C1	O	202.1
CC(=O)ON1CC[OH+]C([N+](=O)[O-])C1	O	180.0

CC(=O)ON1CCOC(c2ccccc2)C1:

ion formed	atom	proton affinity (kcal/mol)
CC(=O)O[NH+]1CCOC(c2ccccc2)C1	N	221.7
CC(=[OH+])ON1CCOC(c2ccccc2)C1	O	210.1
CC(=O)ON1CC[OH+]C(c2ccccc2)C1	O	198.9
CC(=O)[OH+]N1CCOC(c2ccccc2)C1	O	183.6

CC(C)(C)C1CN(Br)CCO1:

ion formed	atom	proton affinity (kcal/mol)
CC(C)(C)C1C[NH+](Br)CCO1	N	216.3
CC(C)(C)C1CN(Br)CC[OH+]1	O	197.9

CC(C)(C)C1CN(C(C)(C)C)CCO1:

ion formed	atom	proton affinity (kcal/mol)
CC(C)(C)C1C[NH+](C(C)(C)C)CCO1	N	235.2
CC(C)(C)C1CN(C(C)(C)C)CC[OH+]1	O	204.6

CC(C)(C)C1CN(C(F)(F)F)CCO1:

ion formed	atom	proton affinity (kcal/mol)
CC(C)(C)C1C[NH+](C(F)(F)F)CCO1	N	207.5
CC(C)(C)C1CN(C(F)(F)F)CC[OH+]1	O	196.8

CC(C)(C)C1CN(C2CC2)CCO1:

ion formed	atom	proton affinity (kcal/mol)
CC(C)(C)C1C[NH+](C2CC2)CCO1	N	228.7
CC(C)(C)C1CN(C2CC2)CC[OH+]1	O	202.9

CC(C)(C)C1CN(C=O)CCO1:

ion formed	atom	proton affinity (kcal/mol)
CC(C)(C)C1CN(C=[OH+])CCO1	O	214.2
CC(C)(C)C1CN(C=O)CC[OH+]1	O	194.8

CC(C)(C)C1CN(F)CCO1:

ion formed	atom	proton affinity (kcal/mol)
CC(C)(C)C1C[NH+](F)CCO1	N	208.9
CC(C)(C)C1CN(F)CC[OH+]1	O	194.7